## Calculated conformers (isolated molecules, atoms numbered as in the SMILES, hydrogens last, from a machine-learned potential, ±0.004 eV)

### CC(C)C(=N)Cc1ccncc1

| conformer | shape | ΔE (eV) |
| --- | --- | --- |
| 1 | C1-C2-C4-N5 -61°; C2-C4-C6-C7 -66°; C4-C6-C7-C8 112° | 0.000 |
| 2 | C1-C2-C4-N5 -131°; C2-C4-C6-C7 172°; C4-C6-C7-C8 -83° | 0.002 |
| 3 | C1-C2-C4-N5 -106°; C2-C4-C6-C7 91°; C4-C6-C7-C8 51° | 0.008 |
| 4 | C1-C2-C4-N5 57°; C2-C4-C6-C7 -61°; C4-C6-C7-C8 -66° | 0.020 |
| 5 | C1-C2-C4-N5 -95°; C2-C4-C6-C7 -75°; C4-C6-C7-C8 -59° | 0.020 |

### CC(C)CC(=N)B(O)O

| conformer | shape | ΔE (eV) |
| --- | --- | --- |
| 1 | C1-C2-C4-C5 65°; C2-C4-C5-N6 -108°; C4-C5-B7-O8 -178°; C5-B7-O8-H20 0°; C5-B7-O9-H21 179°; hydrogen bond O8-H···N6 2.21 Å | 0.000 |
| 2 | C1-C2-C4-C5 -59°; C2-C4-C5-N6 -89°; C4-C5-B7-O8 -175°; C5-B7-O8-H20 -1°; C5-B7-O9-H21 178°; hydrogen bond O8-H···N6 2.20 Å | 0.055 |
| 3 | C1-C2-C4-C5 175°; C2-C4-C5-N6 -83°; C4-C5-B7-O8 3°; C5-B7-O8-H20 -2°; C5-B7-O9-H21 -180° | 0.217 |
| 4 | C1-C2-C4-C5 176°; C2-C4-C5-N6 -83°; C4-C5-B7-O8 10°; C5-B7-O8-H20 179°; C5-B7-O9-H21 -178° | 0.323 |
| 5 | C1-C2-C4-C5 -58°; C2-C4-C5-N6 -92°; C4-C5-B7-O8 -167°; C5-B7-O8-H20 -177°; C5-B7-O9-H21 178° | 0.352 |

### CC(C)CC(=N)C#N

| conformer | shape | ΔE (eV) |
| --- | --- | --- |
| 1 | C1-C2-C4-C5 -175°; C2-C4-C5-N6 -120° | 0.000 |
| 2 | C1-C2-C4-C5 -176°; C2-C4-C5-N6 -118° | 0.046 |
| 3 | C1-C2-C4-C5 65°; C2-C4-C5-N6 -97° | 0.065 |
| 4 | C1-C2-C4-C5 177°; C2-C4-C5-N6 -85° | 0.099 |
| 5 | C1-C2-C4-C5 -61°; C2-C4-C5-N6 -92° | 0.106 |

### CC(C)CC(=N)OC(F)(F)F

| conformer | shape | ΔE (eV) |
| --- | --- | --- |
| 1 | C1-C2-C4-C5 59°; C2-C4-C5-N6 -115°; C4-C5-O7-C8 -177°; C5-O7-C8-F9 180° | 0.000 |
| 2 | C1-C2-C4-C5 59°; C2-C4-C5-N6 -116°; C4-C5-O7-C8 -179°; C5-O7-C8-F9 61° | 0.020 |
| 3 | C1-C2-C4-C5 178°; C2-C4-C5-N6 -79°; C4-C5-O7-C8 -175°; C5-O7-C8-F9 179° | 0.042 |
| 4 | C1-C2-C4-C5 65°; C2-C4-C5-N6 -90°; C4-C5-O7-C8 -175°; C5-O7-C8-F9 178° | 0.052 |

### CC(C)CC(=N)S(C)(=O)=O

| conformer | shape | ΔE (eV) |
| --- | --- | --- |
| 1 | C1-C2-C4-C5 -177°; C2-C4-C5-N6 -99°; C4-C5-S7-C8 176° | 0.000 |
| 2 | C1-C2-C4-C5 168°; C2-C4-C5-N6 -13°; C4-C5-S7-C8 -72°; hydrogen bond N6-H···O9 2.21 Å | 0.002 |
| 3 | C1-C2-C4-C5 -64°; C2-C4-C5-N6 93°; C4-C5-S7-C8 -72°; hydrogen bond N6-H···O10 2.21 Å | 0.012 |
| 4 | C1-C2-C4-C5 173°; C2-C4-C5-N6 -54°; C4-C5-S7-C8 66°; hydrogen bond N6-H···O10 2.22 Å | 0.017 |
| 5 | C1-C2-C4-C5 -64°; C2-C4-C5-N6 -55°; C4-C5-S7-C8 177° | 0.020 |

### CC(C)CC(=N)[N+](=O)[O-]

| conformer | shape | ΔE (eV) |
| --- | --- | --- |
| 1 | C1-C2-C4-C5 65°; C2-C4-C5-N6 -103°; C4-C5-N7-O8 -177°; hydrogen bond N6-H···O8 2.14 Å | 0.000 |
| 2 | C1-C2-C4-C5 71°; C2-C4-C5-N6 7°; C4-C5-N7-O8 0°; hydrogen bond N6-H···O9 2.14 Å | 0.001 |
| 3 | C1-C2-C4-C5 176°; C2-C4-C5-N6 -81°; C4-C5-N7-O8 4°; hydrogen bond N6-H···O9 2.13 Å | 0.032 |
| 4 | C1-C2-C4-C5 -59°; C2-C4-C5-N6 -87°; C4-C5-N7-O8 -172°; hydrogen bond N6-H···O8 2.13 Å | 0.054 |
| 5 | C1-C2-C4-C5 -64°; C2-C4-C5-N6 0°; C4-C5-N7-O8 0°; hydrogen bond N6-H···O9 2.12 Å | 0.063 |